Calculated isomers (gas phase, 298.15 K):

C13H14N4O3S (±0.3 kcal/mol):

isomer: enthalpy above the lowest of these (kcal/mol)
COc1ccc(N)cc1/C(=N\c1ccncc1)S(N)(=O)=O: 0.0
COc1ccc(N)cc1/C(=N/c1ccncc1)S(N)(=O)=O: 3.9

C14H12N2O3 (±0.3 kcal/mol):

C(/CCOc1ccno1)=N\c1cccc2occc12: 0.0
C(/CCOc1ccno1)=N/c1cccc2occc12: 2.3

C8H6F3N (±0.5 kcal/mol):

C=Cc1ccnc(C(F)(F)F)c1: 0.0
C=Cc1cncc(C(F)(F)F)c1: 0.9

C10H11NO2 (±0.6 kcal/mol):

Cc1cccc(C(=O)CC(N)=O)c1: 0.0
CCC(=O)c1cccc(C(N)=O)c1: 0.4
CC(=O)NCC(=O)c1ccccc1: 5.3
CC(=O)CNC(=O)c1ccccc1: 6.1
C[C@@H](C=O)NC(=O)c1ccccc1: 11.0
CC(=O)CC(=O)c1cccc(N)c1: 14.2
CC(=O)c1cccc(C(=O)CN)c1: 17.8
C=Cc1cccc(C(=O)NCO)c1: 18.7
C=C[C@@H](O)NC(=O)c1ccccc1: 19.8
NCCC(=O)c1cccc(C=O)c1: 22.8
NCc1cccc(C(=O)CC=O)c1: 27.9
NC(=O)[C@@H](c1ccccc1)[C@@H]1CO1: 32.2

C4H8N2O3S (±0.2 kcal/mol):

CS(=O)(=O)/C=N/CC(N)=O: 0.0
CS(=O)(=O)/C=N\CC(N)=O: 2.8

C6H10OSi (±0.18 kcal/mol):

[SiH3]/C=C/C=C/[C@@H]1CO1: 0.0
[SiH3]/C=C\C=C\[C@@H]1CO1: 1.5
[SiH3]/C=C/C=C\[C@@H]1CO1: 1.7
[SiH3]/C=C\C=C/[C@@H]1CO1: 3.4

C5H9NO2S (±0.19 kcal/mol):

C[S@@](=O)[C@H](O)CCC#N: 0.0
C[S@@](=O)[C@@H](O)CCC#N: 1.4

C14H15N3O6S (±0.3 kcal/mol):

NS(=O)(=O)C#C[C@@]12O[C@H]3CCO[C@@H]3C[C@@H]1[C@@H](C(=O)c1cnc[nH]1)O2: 0.0
NS(=O)(=O)C#C[C@@]12O[C@H]3CCO[C@H]3C[C@@H]1[C@@H](C(=O)c1cnc[nH]1)O2: 0.4
NS(=O)(=O)C#C[C@@]12O[C@@H]3CCO[C@@H]3C[C@H]1[C@H](C(=O)c1cnc[nH]1)O2: 16.2
NS(=O)(=O)C#C[C@@]12O[C@H]3CCO[C@@H]3C[C@H]1[C@@H](C(=O)c1cnc[nH]1)O2: 21.4